## Electron affinities of radicals, computed (isolated molecules, 298.15 K, ±3 kJ/mol)

radical: anion, electron affinity (kJ/mol)
- COC12CC[N]C1(N(C)c1cccc3ccccc13)CCCS2: COC12CC[N-]C1(N(C)c1cccc3ccccc13)CCCS2, 133.5